Bond dissociation enthalpy by substituent, computed (isolated molecules, 298.15 K, machine-learned potential, ±3 kJ/mol)

| substituent | molecule | product | bond dissociation enthalpy (kJ/mol) |
| --- | --- | --- | --- |
| carbamoyl | C=CCCC(=O)OC(C=C)C(N)=O | C=CCC[C]=O + C=CC([O])C(N)=O | 411.9 |
| 2-oxopropyl | C=CCCC(=O)OC(C=C)CC(C)=O | C=CCC[C]=O + C=CC([O])CC(C)=O | 418.5 |
| H | C=CCCC(=O)OCC=C | C=CCC[C]=O + C=CC[O] | 418.9 |
| ethyl | C=CCCC(=O)OC(C=C)CC | C=CCC[C]=O + C=CC([O])CC | 420.3 |
| 2-furyl | C=CCCC(=O)OC(C=C)c1ccco1 | C=CCC[C]=O + C=CC([O])c1ccco1 | 422.7 |
| 4-aminophenyl | C=CCCC(=O)OC(C=C)c1ccc(N)cc1 | C=CCC[C]=O + C=CC([O])c1ccc(N)cc1 | 423.1 |
| chloromethyl | C=CCCC(=O)OC(C=C)CCl | C=CCC[C]=O + C=CC([O])CCl | 424.6 |
| cyanomethyl | C=CCCC(=O)OC(C=C)CC#N | C=CCC[C]=O + C=CC([O])CC#N | 427.2 |

| substituent | molecule | product | bond dissociation enthalpy (kJ/mol) |
| --- | --- | --- | --- |
| dimethylphosphino | CP(C)C(CC=O)CS(C)(=O)=O | CP(C)C([CH]S(C)(=O)=O)CC=O + [H] | 412.6 |
| aminomethyl | CS(=O)(=O)CC(CN)CC=O | CS(=O)(=O)[CH]C(CN)CC=O + [H] | 415.0 |
| bromo | CS(=O)(=O)CC(Br)CC=O | CS(=O)(=O)[CH]C(Br)CC=O + [H] | 417.8 |
| phenyl | CS(=O)(=O)CC(CC=O)c1ccccc1 | CS(=O)(=O)[CH]C(CC=O)c1ccccc1 + [H] | 418.4 |
| 4-pyridyl | CS(=O)(=O)CC(CC=O)c1ccncc1 | CS(=O)(=O)[CH]C(CC=O)c1ccncc1 + [H] | 418.4 |
| H | CS(=O)(=O)CCCC=O | CS(=O)(=O)[CH]CCC=O + [H] | 420.1 |
| methyl | CC(CC=O)CS(C)(=O)=O | CC([CH]S(C)(=O)=O)CC=O + [H] | 422.6 |
| propynyl | CC#CC(CC=O)CS(C)(=O)=O | CC#CC([CH]S(C)(=O)=O)CC=O + [H] | 424.0 |

| substituent | molecule | product | bond dissociation enthalpy (kJ/mol) |
| --- | --- | --- | --- |
| isopropyl | CC(C)CS(=O)(=O)NCC(C)(C)C | CC(C)C[S](=O)=O + CC(C)(C)C[NH] | 308.3 |
| methoxy | COCS(=O)(=O)NCC(C)(C)C | COC[S](=O)=O + CC(C)(C)C[NH] | 309.1 |
| H | CC(C)(C)CNS(C)(=O)=O | CC(C)(C)C[NH] + C[S](=O)=O | 311.8 |
| carbamoyl | CC(C)(C)CNS(=O)(=O)CC(N)=O | CC(C)(C)C[NH] + NC(=O)C[S](=O)=O | 323.0 |
| chloro | CC(C)(C)CNS(=O)(=O)CCl | CC(C)(C)C[NH] + O=[S](=O)CCl | 323.4 |
| bromo | CC(C)(C)CNS(=O)(=O)CBr | CC(C)(C)C[NH] + O=[S](=O)CBr | 324.4 |
| carboxy | CC(C)(C)CNS(=O)(=O)CC(=O)O | CC(C)(C)C[NH] + O=C(O)C[S](=O)=O | 326.1 |
| methylsulfonyl | CC(C)(C)CNS(=O)(=O)CS(C)(=O)=O | CC(C)(C)C[NH] + CS(=O)(=O)C[S](=O)=O | 336.2 |